## Bond lengths and angles of N[C@H]1N[C@H]1C=O (computed, gas phase, atoms numbered as in the SMILES, hydrogens last)

bond: length (Å)
- N1-C2: 1.414
- C2-N3: 1.428
- N3-C4: 1.478
- C4-C5: 1.463
- C5=O6: 1.217
- C4-C2: 1.536
- N1-H7: 1.009
- N1-H8: 1.013
- C2-H9: 1.082
- N3-H10: 1.019
- C4-H11: 1.081
- C5-H12: 1.101

angle: value (degrees)
- N1-C2-N3: 119.8
- N1-C2-C4: 124.2
- N3-C2-C4: 59.7
- C2-N3-C4: 63.8
- N3-C4-C5: 118.8
- N3-C4-C2: 56.5
- C5-C4-C2: 115.8
- C4-C5-O6: 123.4